Computed tautomeric equilibria (gas phase, 298.15 K, machine-learned potential, ±0.02 eV):

| tautomer A | tautomer B | ΔH (A to B) (eV) | ΔG (A to B) (eV) |
| --- | --- | --- | --- |
| O=C1CC(C2CC2)CN1Br | OC1=CC(C2CC2)CN1Br | 0.943 | 0.944 |